Deprotonation enthalpies, computed (gas phase, 298.15 K, machine-learned potential, ±0.02 eV)

O=C(O)CC1COOC1:

| ion formed | atom | deprotonation enthalpy (eV) |
| --- | --- | --- |
| O=C([O-])CC1COOC1 | O | 14.645 |
| O=C(O)[CH-]C1COOC1 | C | 15.574 |

NCC(=O)NCc1ccc(N)cc1:

| ion formed | atom | deprotonation enthalpy (eV) |
| --- | --- | --- |
| NCC(=O)[N-]Cc1ccc(N)cc1 | N | 15.406 |
| [NH-]c1ccc(CNC(=O)CN)cc1 | N | 15.637 |
| N[CH-]C(=O)NCc1ccc(N)cc1 | C | 16.236 |

NC(CC=O)CCO:

| ion formed | atom | deprotonation enthalpy (eV) |
| --- | --- | --- |
| NC([CH-]C=O)CCO | C | 15.204 |
| NC(CC=O)CC[O-] | O | 15.764 |
| [NH-]C(CC=O)CCO | N | 15.996 |